A relaxed molecule: calculated positions (nm); atoms in the order of the SMILES, hydrogens last

## OCCC1=C[C@@H]2CC[C@H]1C2

24
OCCC1=C[C@@H]2CC[C@H]1C2
O 0.2927 0.1530 0.0090
C 0.1767 0.2275 -0.0228
C 0.0814 0.1482 -0.1116
C 0.0335 0.0256 -0.0412
C 0.0641 -0.1028 -0.0654
C -0.0202 -0.1884 0.0264
C -0.1661 -0.1763 -0.0261
C -0.2008 -0.0279 0.0031
C -0.0707 0.0259 0.0691
C -0.0276 -0.0973 0.1499
H 0.2637 0.0649 0.0342
H 0.2110 0.3170 -0.0744
H 0.1248 0.2590 0.0684
H -0.0036 0.2119 -0.1380
H 0.1331 0.1210 -0.2036
H 0.1259 -0.1397 -0.1461
H 0.0138 -0.2905 0.0418
H -0.2320 -0.2435 0.0287
H -0.1728 -0.2009 -0.1318
H -0.2844 -0.0201 0.0727
H -0.2265 0.0280 -0.0867
H -0.0827 0.1195 0.1231
H -0.1027 -0.1294 0.2224
H 0.0688 -0.0844 0.1989

Double bond: C4=C5

Angles: O1–C2–C3 112°, C2–C3–C4 111°, C3–C4–C5 129°, C3–C4–C9 124°, C5–C4–C9 107°, C4–C5–C6 108°, C5–C6–C7 106°, C5–C6–C10 100°, C7–C6–C10 100°, C6–C7–C8 103°, C7–C8–C9 103°, C4–C9–C8 105°, C4–C9–C10 101°, C8–C9–C10 100°, C6–C10–C9 94°